Geometry of N#Cc1ccc(C2=C[C@H](CCO)C2)cc1, C13H13NO, calculated (isolated molecules, Å, at the energy minimum)

28
N#Cc1ccc(C2=C[C@H](CCO)C2)cc1 C13H13NO
N 6.7984 0.8446 -0.0421
C 5.6524 0.6919 0.0349
C 4.2347 0.5028 0.1304
C 3.3706 1.3512 -0.5616
C 1.9998 1.1618 -0.4650
C 1.4721 0.1331 0.3193
C 0.0309 -0.0460 0.4070
C -0.7861 -0.8911 1.0658
C -2.0536 -0.2682 0.5233
C -2.9244 -1.1568 -0.3465
C -4.0677 -0.4009 -0.9872
O -4.9166 0.0690 0.0532
C -1.1073 0.7171 -0.2419
C 2.3519 -0.7108 1.0093
C 3.7201 -0.5326 0.9187
H 3.7760 2.1489 -1.1668
H 1.3275 1.8178 -1.0008
H -0.6173 -1.7185 1.7422
H -2.6649 0.2287 1.2769
H -2.3111 -1.6057 -1.1327
H -3.3368 -1.9717 0.2522
H -4.6180 -1.0600 -1.6637
H -3.6784 0.4394 -1.5715
H -5.6453 0.5493 -0.3415
H -1.1621 0.6360 -1.3292
H -1.1966 1.7647 0.0465
H 1.9543 -1.5100 1.6197
H 4.3975 -1.1842 1.4508

Rotational constants (GHz): 2.839, 0.199, 0.191